Reaction enthalpies from bond strengths (calculated, isolated molecules, 298.15 K, bond dissociation enthalpies in kJ/mol, ±2 kJ/mol)

C#CCCCCOC + ClCl -> Cl + C#CCCC(Cl)COC
Broken: H-C in C#CCCCCOC 420, Cl-Cl in ClCl 242
Formed: H-Cl in Cl 431, C-Cl in C#CCCC(Cl)COC 361
ΔH = 662 - 792 = -130 kJ/mol

Cc1nnn(B(O)O)n1 + ClCl -> CCl + OB(O)n1nnc(Cl)n1
Broken: C-C in Cc1nnn(B(O)O)n1 454, Cl-Cl in ClCl 242
Formed: C-Cl in CCl 350, C-Cl in OB(O)n1nnc(Cl)n1 419
ΔH = 696 - 769 = -73 kJ/mol